Bonds broken and formed (computed, isolated molecules, 298.15 K, bond dissociation enthalpies in kJ/mol, machine-learned potential, ±2 kJ/mol)

CSCC(C=O)C1CO1 + hydrogen bromide, Br → O=CC(CBr)C1CO1 + methanethiol, CS: ΔH 14.3 kJ/mol
  broken: C-S in CSCC(C=O)C1CO1 305.3, Br-H in hydrogen bromide, Br 364.7
  formed: C-Br in O=CC(CBr)C1CO1 295.4, S-H in methanethiol, CS 360.3